**Computed electron affinities of radicals (gas phase, 298.15 K, from a machine-learned potential, ±0.02 eV)**

radical: anion; electron affinity (eV)
- [CH2]S(=O)(=O)c1ccc(C(C)C)[nH]1: [CH2-]S(=O)(=O)c1ccc(C(C)C)[nH]1; 2.270
- CC(C)C1=CC=C(S(C)(=O)=O)[N]1: CC(C)c1ccc(S(C)(=O)=O)[n-]1; 3.085
- CC(C)C1=CC=C([SiH3])[N]1: CC(C)c1ccc([SiH3])[n-]1; 2.510
- CC(C)C1=CC=C([Si](C)(C)C)[N]1: CC(C)c1ccc([Si](C)(C)C)[n-]1; 2.355
- CC(C)C1=CC=C[N]1: CC(C)c1ccc[n-]1; 2.092
- CCC1=CC=C(Br)[N]1: CCc1ccc(Br)[n-]1; 2.397
- CCC1=CC=C(C(F)(F)F)[N]1: CCc1ccc(C(F)(F)F)[n-]1; 2.812
- CCc1ccc(C[NH])[nH]1: CCc1ccc(C[NH-])[nH]1; 1.253
- CCC1=CC=C(CN)[N]1: CCc1ccc(CN)[n-]1; 2.131
- CCC1=CC=C(Cc2ccccc2)[N]1: CCc1ccc(Cc2ccccc2)[n-]1; 2.142
- CCC1=CC=C(F)[N]1: CCc1ccc(F)[n-]1; 2.120
- CCc1ccc([N]C(C)=O)[nH]1: CCc1ccc([N-]C(C)=O)[nH]1; 2.141
- [CH2]C(=O)Nc1ccc(CC)[nH]1: [CH2-]C(=O)Nc1ccc(CC)[nH]1; 1.985
- CCC1=CC=C(NC(C)=O)[N]1: CCc1ccc(NC(C)=O)[n-]1; 2.086
- CCc1ccc([O])[nH]1: CCc1ccc([O-])[nH]1; 1.315
- CCC1=CC=C(O)[N]1: CCc1ccc(O)[n-]1; 1.726
- [CH2]S(=O)(=O)c1ccc(CC)[nH]1: [CH2-]S(=O)(=O)c1ccc(CC)[nH]1; 2.265
- CCC1=CC=C(S(C)(=O)=O)[N]1: CCc1ccc(S(C)(=O)=O)[n-]1; 3.056